Relaxed molecules: calculated positions (Å); atoms in the order of the SMILES, hydrogens last

## C=C[C@@H](N/C=C/C)OC(C)=O

Angles: C1–C2–C3 125°, C2–C3–N4 112°, C2–C3–O8 107°, N4–C3–O8 113°, C3–N4–C5 118°, N4–C5–C6 125°, C5–C6–C7 123°, C3–O8–C9 115°, O8–C9–C10 111°, O8–C9–O11 124°, C10–C9–O11 125°

Positions:
C1 1.10 -2.18 -1.82
C2 0.51 -2.28 -0.63
C3 -0.61 -1.41 -0.14
N4 -0.33 -0.86 1.14
C5 0.79 -0.02 1.26
C6 0.85 1.06 2.05
C7 2.09 1.88 2.23
O8 -0.85 -0.40 -1.16
C9 -1.97 0.31 -0.99
C10 -2.11 1.37 -2.04
O11 -2.76 0.12 -0.09
H12 1.89 -2.87 -2.10
H13 0.81 -1.42 -2.53
H14 0.81 -3.04 0.08
H15 -1.52 -1.99 -0.05
H16 -1.16 -0.48 1.57
H17 1.65 -0.33 0.69
H18 -0.04 1.36 2.60
H19 2.44 1.86 3.26
H20 1.92 2.92 1.97
H21 2.89 1.50 1.60
H22 -2.02 0.92 -3.03
H23 -3.07 1.87 -1.94
H24 -1.30 2.09 -1.93

## O=C(CCCO)/N=C\c1ccc([N+](=O)[O-])cc1

Angles: O1–C2–C3 125°, O1–C2–N7 122°, C3–C2–N7 113°, C2–C3–C4 113°, C3–C4–C5 113°, C4–C5–O6 113°, C2–N7–C8 128°, N7–C8–C9 130°, C8–C9–C10 117°, C8–C9–C17 124°, C10–C9–C17 119°, C9–C10–C11 121°, C10–C11–C12 118°, C11–C12–N13 119°, C11–C12–C16 123°, N13–C12–C16 118°, C12–N13–O14 118°, C12–N13–O15 117°, O14–N13–O15 125°, C12–C16–C17 118°, C9–C17–C16 121°

Positions:
O1 0.10 -1.17 2.54
C2 0.40 -0.03 2.25
C3 1.81 0.44 1.94
C4 2.85 -0.67 2.03
C5 2.93 -1.52 0.77
O6 1.68 -2.04 0.37
N7 -0.53 1.01 2.32
C8 -1.32 1.42 1.42
C9 -1.51 0.96 0.03
C10 -2.49 1.61 -0.71
C11 -2.74 1.26 -2.03
C12 -1.98 0.25 -2.59
N13 -2.23 -0.13 -3.99
O14 -3.09 0.49 -4.60
O15 -1.57 -1.05 -4.45
C16 -0.99 -0.42 -1.89
C17 -0.76 -0.06 -0.57
H18 1.79 0.90 0.95
H19 2.02 1.24 2.65
H20 3.83 -0.22 2.20
H21 2.63 -1.30 2.89
H22 3.65 -2.33 0.93
H23 3.29 -0.92 -0.06
H24 1.20 -2.30 1.17
H25 -1.98 2.23 1.71
H26 -3.07 2.40 -0.25
H27 -3.50 1.75 -2.62
H28 -0.42 -1.20 -2.36
H29 0.02 -0.60 -0.03

## CC(=O)/C=C\[N+](=O)[O-]

Angles: C1–C2–O3 125°, C1–C2–C4 117°, O3–C2–C4 118°, C2–C4–C5 128°, C4–C5–N6 122°, C5–N6–O7 118°, C5–N6–O8 116°, O7–N6–O8 125°

Positions:
C1 0.42 -1.78 -0.37
C2 -0.34 -0.94 0.61
O3 -0.52 -1.23 1.77
C4 -1.07 0.27 0.07
C5 -0.58 1.49 -0.13
N6 0.82 1.80 0.10
O7 1.56 0.90 0.49
O8 1.16 2.95 -0.11
H9 0.95 -2.56 0.17
H10 1.13 -1.16 -0.93
H11 -0.28 -2.22 -1.08
H12 -2.13 0.13 -0.12
H13 -1.13 2.35 -0.47